Bond dissociation enthalpy by substituent (computed, isolated molecules, 298.15 K, from a machine-learned potential, ±0.5 kcal/mol)

substituent     molecule                product                         bond dissociation enthalpy (kcal/mol)
2-thienyl       C=CCNC(=O)Nc1cccs1      C=CCNC(=O)[N]c1cccs1 + [H]      79.1
methoxy         C=CCNC(=O)NOC           C=CCNC(=O)[N]OC + [H]           86.5
4-fluorophenyl  C=CCNC(=O)Nc1ccc(F)cc1  C=CCNC(=O)[N]c1ccc(F)cc1 + [H]  90.4
isopropyl       C=CCNC(=O)NC(C)C        C=CCNC(=O)[N]C(C)C + [H]        101.9
cyanomethyl     C=CCNC(=O)NCC#N         C=CCNC(=O)[N]CC#N + [H]         102.5
fluoromethyl    C=CCNC(=O)NCF           C=CCNC(=O)[N]CF + [H]           104.6
chloromethyl    C=CCNC(=O)NCCl          C=CCNC(=O)[N]CCl + [H]          105.3
silyl           C=CCNC(=O)N[SiH3]       C=CCNC(=O)[N][SiH3] + [H]       110.1

substituent       molecule           product                    bond dissociation enthalpy (kcal/mol)
hydroxy           OCC(Br)CF          [CH2]O + FC[CH]Br          88.2
trifluoromethoxy  FCC(Br)COC(F)(F)F  FC[CH]Br + [CH2]OC(F)(F)F  89.2
methyl            CCC(Br)CF          [CH2]C + FC[CH]Br          90.2
H                 CC(Br)CF           [CH3] + FC[CH]Br           91.0
hydroxymethyl     OCCC(Br)CF         [CH2]CO + FC[CH]Br         91.2
propargyl         C#CCCC(Br)CF       C#CC[CH2] + FC[CH]Br       91.7

substituent    molecule               product                        bond dissociation enthalpy (kcal/mol)
dimethylamino  CC(=O)Oc1cnccc1N(C)C   CC(=O)Oc1cn[c]cc1N(C)C + [H]   107.6
methoxy        COc1ccncc1OC(C)=O      COc1c[c]ncc1OC(C)=O + [H]      107.6
mercapto       CC(=O)Oc1cnccc1S       CC(=O)Oc1cn[c]cc1S + [H]       108.1
bromo          CC(=O)Oc1cnccc1Br      CC(=O)Oc1cn[c]cc1Br + [H]      108.3
hydroxy        CC(=O)Oc1cnccc1O       CC(=O)Oc1cn[c]cc1O + [H]       108.6
formyl         CC(=O)Oc1cnccc1C=O     CC(=O)Oc1cn[c]cc1C=O + [H]     108.6
carbamoyl      CC(=O)Oc1cnccc1C(N)=O  CC(=O)Oc1cn[c]cc1C(N)=O + [H]  108.7
carboxy        CC(=O)Oc1cnccc1C(=O)O  CC(=O)Oc1cn[c]cc1C(=O)O + [H]  108.7